Calculated electron affinities of radicals (isolated molecules, 298.15 K, ±0.5 kcal/mol):

radical: anion | electron affinity (kcal/mol)
[CH2]C(=O)c1cccc(C2CC2)n1: [CH2-]C(=O)c1cccc(C2CC2)n1 | 46.8
[CH2]C(=O)c1cccc(C=O)n1: [CH2-]C(=O)c1cccc(C=O)n1 | 53.8